Relaxed molecules, computed positions (Å). Atoms in the order of the SMILES, hydrogens last

**Clc1ccc(-c2ccc(Cl)s2)cc1**

Angles: Cl1–C2–C3 120°, Cl1–C2–C13 120°, C3–C2–C13 121°, C2–C3–C4 119°, C3–C4–C5 121°, C4–C5–C6 121°, C4–C5–C12 118°, C6–C5–C12 121°, C5–C6–C7 129°, C5–C6–S11 121°, C7–C6–S11 110°, C6–C7–C8 114°, C7–C8–C9 112°, C8–C9–Cl10 127°, C8–C9–S11 113°, Cl10–C9–S11 120°, C6–S11–C9 92°, C5–C12–C13 121°, C2–C13–C12 119°

Cl1: at (0.180, 0.150, 4.878)
C2: at (0.099, 0.128, 3.151)
C3: at (0.666, -0.930, 2.451)
C4: at (0.597, -0.945, 1.066)
C5: at (-0.032, 0.087, 0.361)
C6: at (-0.097, 0.057, -1.102)
C7: at (0.401, -0.889, -1.963)
C8: at (0.163, -0.599, -3.332)
C9: at (-0.516, 0.571, -3.484)
Cl10: at (-1.004, 1.297, -4.953)
S11: at (-0.873, 1.327, -1.985)
C12: at (-0.593, 1.138, 1.093)
C13: at (-0.531, 1.165, 2.479)
H14: at (1.153, -1.730, 2.987)
H15: at (1.041, -1.773, 0.533)
H16: at (0.926, -1.772, -1.633)
H17: at (0.474, -1.217, -4.159)
H18: at (-1.087, 1.953, 0.580)
H19: at (-0.967, 1.982, 3.035)

**C=CC[C@@H](O)/C=C\C(=O)C(C)(C)C**

Angles: C1–C2–C3 125°, C2–C3–C4 112°, C3–C4–O5 107°, C3–C4–C6 111°, O5–C4–C6 111°, C4–C6–C7 126°, C6–C7–C8 124°, C7–C8–O9 121°, C7–C8–C10 118°, O9–C8–C10 121°, C8–C10–C11 110°, C8–C10–C12 109°, C8–C10–C13 109°, C11–C10–C12 109°, C11–C10–C13 110°, C12–C10–C13 110°

C4 [C@@H]: H19, O5, C6 clockwise seen from C3
C6=C7 Z: C4 and C8 on the same side

C1: at (0.223, 4.600, -0.742)
C2: at (-0.410, 3.821, 0.134)
C3: at (-1.674, 3.075, -0.150)
C4: at (-1.510, 1.574, 0.026)
O5: at (-2.784, 0.987, -0.164)
C6: at (-0.505, 1.015, -0.954)
C7: at (0.043, -0.209, -0.913)
C8: at (-0.255, -1.214, 0.133)
O9: at (-1.289, -1.168, 0.782)
C10: at (0.774, -2.315, 0.370)
C11: at (0.342, -3.172, 1.553)
C12: at (0.859, -3.187, -0.889)
C13: at (2.137, -1.679, 0.656)
H14: at (-0.168, 4.749, -1.742)
H15: at (1.135, 5.118, -0.482)
H16: at (0.011, 3.698, 1.127)
H17: at (-2.017, 3.277, -1.167)
H18: at (-2.465, 3.394, 0.532)
H19: at (-1.157, 1.369, 1.043)
H20: at (-2.677, 0.071, 0.123)
H21: at (-0.205, 1.673, -1.763)
H22: at (0.770, -0.477, -1.667)
H23: at (0.253, -2.574, 2.458)
H24: at (1.083, -3.954, 1.723)
H25: at (-0.623, -3.638, 1.368)
H26: at (1.213, -2.628, -1.755)
H27: at (1.558, -4.004, -0.711)
H28: at (-0.113, -3.618, -1.132)
H29: at (2.873, -2.464, 0.831)
H30: at (2.094, -1.050, 1.546)
H31: at (2.486, -1.068, -0.175)